## Calculated electron affinities of radicals (gas phase, 298.15 K, machine-learned potential, ±3 kJ/mol)

{"radical": "COc1cccc(C#CC2CC[N]C(N)C2C(C)=O)c1", "anion": "COc1cccc(C#CC2CC[N-]C(N)C2C(C)=O)c1", "electron_affinity_kj_per_mol": 138}
{"radical": "COc1cccc(C#CC2CCNC([NH])C2C(C)=O)c1", "anion": "COc1cccc(C#CC2CCNC([NH-])C2C(C)=O)c1", "electron_affinity_kj_per_mol": 157}
{"radical": "C=C[CH]C(=O)CC(C)(C)C", "anion": "C=C[CH-]C(=O)CC(C)(C)C", "electron_affinity_kj_per_mol": 189}
{"radical": "C=CCC(=O)[CH]C(C)(C)C", "anion": "C=CCC(=O)[CH-]C(C)(C)C", "electron_affinity_kj_per_mol": 192}
{"radical": "COc1cccc(C#CC2CCNC(N)[C]2C(C)=O)c1", "anion": "COc1cccc(C#CC2CCNC(N)[C-]2C(C)=O)c1", "electron_affinity_kj_per_mol": 207}
{"radical": "[CH2]C(=O)C1C(C#Cc2cccc(OC)c2)CCNC1N", "anion": "[CH2-]C(=O)C1C(C#Cc2cccc(OC)c2)CCNC1N", "electron_affinity_kj_per_mol": 220}
{"radical": "[S]Cc1nc(Cl)c[nH]1", "anion": "[S-]Cc1nc(Cl)c[nH]1", "electron_affinity_kj_per_mol": 276}
{"radical": "SCC1=NC(Cl)=C[N]1", "anion": "SCc1nc(Cl)c[n-]1", "electron_affinity_kj_per_mol": 289}
{"radical": "O=S(=O)([N]C1CCCC1)c1cccc2ccccc12", "anion": "O=S(=O)([N-]C1CCCC1)c1cccc2ccccc12", "electron_affinity_kj_per_mol": 312}